Calculated positions (nm), a relaxed molecule. Atoms in no particular order

16
C4H8N2OS
H -0.0073 -0.1077 0.1717
C 0.0823 -0.0959 -0.1274
H -0.1214 -0.0852 -0.1097
C 0.1265 0.0435 -0.0928
H -0.0594 -0.2336 -0.0805
H 0.2256 0.0695 -0.1297
S 0.0291 -0.0057 0.2505
H -0.1833 0.0964 0.1928
N -0.0440 -0.1346 -0.0672
N 0.0645 0.1327 -0.0283
H 0.1603 -0.1633 -0.0914
H 0.0847 -0.1025 -0.2369
H -0.0506 0.2119 0.2115
C -0.0788 0.1151 0.1701
C -0.0658 0.1229 0.0196
O -0.1624 0.1367 -0.0523

Bonds of each atom but hydrogen, with their lengths:
C2: C4 0.1503, N9 0.1452, H11 0.1092, H12 0.1097
C4: C2 0.1503, H6 0.1089, N10 0.1263
S7: H1 0.1339, C14 0.1808
N9: C2 0.1452, H3 0.1012, H5 0.1011
N10: C4 0.1263, C15 0.1392
C14: S7 0.1808, H8 0.1086, H13 0.1090, C15 0.1513
C15: N10 0.1392, C14 0.1513, O16 0.1212
O16: C15 0.1212

Double bonds: C4=N10, C15=O16

SMILES: NC/C=N\C(=O)CS

Atoms in the order of the SMILES: N9, C2, C4, N10, C15, O16, C14, S7